# Computed vibrations (gas phase, harmonic)

## NC(=S)Cc1ccc([N+](=O)[O-])cc1, C8H8N2O2S

Frequencies (harmonic, cm-1): 16, 32, 54, 60, 152, 207, 271, 313, 348, 376, 401, 419, 439, 494, 528, 532, 624, 640, 662, 705, 751, 808, 825, 857, 872, 890, 939, 987, 998, 1001, 1036, 1118, 1134, 1184, 1198, 1228, 1278, 1333, 1342, 1351, 1386, 1418, 1447, 1476, 1534, 1588, 1642, 1649, 1655, 3056, 3134, 3182, 3187, 3234, 3235, 3570, 3708
Zero-point energy: 4.247 eV
Entropy at 298.15 K (vibrations below 60 cm^-1 counted as 60): 457.5 J/(mol K)
Rotational constants (GHz): 2.252, 0.286, 0.274

## NC(=S)Cc1ccccc1, C8H9NS

Frequencies (harmonic, cm-1): 20, 44, 90, 266, 274, 327, 397, 412, 441, 487, 501, 602, 628, 643, 713, 746, 816, 845, 865, 923, 939, 988, 992, 1009, 1019, 1050, 1099, 1173, 1197, 1200, 1230, 1272, 1331, 1353, 1363, 1418, 1470, 1488, 1533, 1631, 1638, 1653, 3059, 3124, 3171, 3175, 3189, 3198, 3210, 3564, 3706
Zero-point energy: 4.183 eV
Entropy at 298.15 K (vibrations below 60 cm^-1 counted as 60): 400.1 J/(mol K)
Rotational constants (GHz): 3.269, 0.570, 0.546

## NCC(=S)Br, C2H4BrNS

Frequencies (harmonic, cm-1): 59, 198, 261, 277, 368, 468, 572, 836, 881, 968, 1113, 1173, 1249, 1355, 1393, 1478, 1668, 3061, 3126, 3506, 3595
Zero-point energy: 1.711 eV
Entropy at 298.15 K (vibrations below 60 cm^-1 counted as 60): 343.3 J/(mol K)
Rotational constants (GHz): 2.745, 2.004, 1.224

## NCC(=S)CB(O)O, C3H8BNO2S

Frequencies (harmonic, cm-1): 62, 77, 116, 223, 251, 298, 354, 395, 433, 460, 506, 600, 609, 778, 780, 859, 895, 975, 1024, 1034, 1043, 1091, 1133, 1178, 1231, 1244, 1300, 1348, 1377, 1417, 1454, 1462, 1515, 1643, 3014, 3042, 3096, 3118, 3380, 3491, 3580, 3850
Zero-point energy: 3.455 eV
Entropy at 298.15 K (vibrations below 60 cm^-1 counted as 60): 389.9 J/(mol K)
Rotational constants (GHz): 2.393, 1.151, 0.892

## NCC(=S)CBr, C3H6BrNS

Frequencies (harmonic, cm-1): 28, 69, 173, 224, 278, 340, 398, 546, 646, 731, 835, 887, 966, 1065, 1107, 1151, 1220, 1250, 1280, 1363, 1409, 1463, 1493, 1663, 3042, 3092, 3116, 3202, 3522, 3612
Zero-point energy: 2.490 eV
Entropy at 298.15 K (vibrations below 60 cm^-1 counted as 60): 373.8 J/(mol K)
Rotational constants (GHz): 2.500, 1.071, 0.817

## NCC(=S)CC1CCC1, C7H13NS

Frequencies (harmonic, cm-1): 36, 70, 92, 129, 170, 211, 230, 299, 345, 397, 474, 579, 631, 712, 767, 793, 870, 882, 915, 929, 938, 968, 982, 1026, 1080, 1121, 1143, 1167, 1176, 1201, 1214, 1258, 1260, 1267, 1273, 1292, 1318, 1323, 1372, 1386, 1396, 1458, 1482, 1486, 1492, 1518, 1677, 3017, 3023, 3046, 3054, 3056, 3065, 3072, 3096, 3112, 3119, 3135, 3499, 3573
Zero-point energy: 5.249 eV
Entropy at 298.15 K (vibrations below 60 cm^-1 counted as 60): 418.3 J/(mol K)
Rotational constants (GHz): 2.430, 0.742, 0.644